## Electron affinities of radicals (calculated, isolated molecules, 298.15 K, machine-learned potential, ±0.4 kcal/mol)

{"radical": "[NH]C(=O)C#[N+][O-]", "anion": "[NH-]C(=O)C#[N+][O-]", "electron_affinity_kcal_per_mol": 89.5}